Calculated positions (Å) and forces (eV/Å, ±0.009), distorted molecules. Atoms in the order of the SMILES, hydrogens last

**COC[C@H](O)c1ccco1**

Energy above the relaxed shape: 1.391 eV

| atom | x (Å) | y (Å) | z (Å) | Fx (eV/Å) | Fy (eV/Å) | Fz (eV/Å) |
| --- | --- | --- | --- | --- | --- | --- |
| C1 | 2.011 | 0.932 | -2.693 | -0.511 | 0.064 | -0.459 |
| O2 | 1.240 | -0.097 | -2.084 | 0.151 | 0.000 | 1.021 |
| C3 | 0.732 | 0.238 | -0.715 | -1.449 | 2.061 | -5.166 |
| C4 | -0.140 | -0.887 | -0.345 | 1.429 | 1.105 | 4.211 |
| O5 | -1.119 | -1.136 | -1.196 | -1.470 | -0.600 | -5.463 |
| C6 | -0.786 | -0.483 | 1.026 | 5.857 | -2.263 | -3.199 |
| C7 | -1.992 | -0.351 | 1.394 | -5.091 | 0.877 | 1.437 |
| C8 | -1.938 | -0.099 | 2.811 | -1.064 | 0.891 | 0.609 |
| C9 | -0.617 | -0.074 | 3.107 | -0.616 | -0.339 | 4.451 |
| O10 | 0.103 | -0.429 | 2.096 | 1.115 | 0.076 | -3.319 |
| H11 | 2.364 | 0.550 | -3.692 | -0.632 | 0.477 | 0.983 |
| H12 | 1.404 | 1.871 | -2.781 | 0.415 | -0.721 | -0.236 |
| H13 | 2.896 | 1.186 | -2.118 | 0.194 | -0.086 | 0.278 |
| H14 | 1.506 | 0.550 | -0.126 | 2.108 | -0.041 | 1.952 |
| H15 | 0.143 | 1.180 | -0.911 | 0.023 | -0.805 | 0.448 |
| H16 | 0.522 | -1.718 | -0.153 | 0.136 | -0.756 | 0.078 |
| H17 | -0.770 | -1.127 | -2.199 | -0.818 | 0.092 | 3.625 |
| H18 | -2.891 | -0.371 | 0.775 | 0.570 | -0.077 | 0.247 |
| H19 | -2.798 | 0.142 | 3.446 | 0.705 | -0.198 | -0.247 |
| H20 | -0.042 | -0.042 | 4.078 | -1.053 | 0.244 | -1.251 |

**CCCC(=S)OCCC#N**

Energy above the relaxed shape: 4.692 eV

| atom | x (Å) | y (Å) | z (Å) | Fx (eV/Å) | Fy (eV/Å) | Fz (eV/Å) |
| --- | --- | --- | --- | --- | --- | --- |
| C1 | -3.053 | 1.087 | -0.431 | 3.582 | 2.592 | -6.818 |
| C2 | -1.623 | 0.285 | -0.313 | -4.150 | 0.546 | -0.408 |
| C3 | -0.711 | 0.444 | -1.529 | 5.751 | 2.774 | 15.225 |
| C4 | 0.551 | -0.451 | -1.033 | -2.408 | 5.893 | -1.291 |
| S5 | 0.757 | -1.884 | -1.582 | 0.818 | -3.227 | -0.437 |
| O6 | 1.325 | 0.405 | -0.319 | -1.374 | -1.545 | 0.072 |
| C7 | 2.339 | -0.238 | 0.385 | 5.054 | 1.249 | -6.275 |
| C8 | 1.980 | -1.084 | 1.451 | 5.253 | 0.764 | 3.913 |
| C9 | 1.478 | -0.383 | 2.564 | -2.657 | 0.983 | 0.741 |
| N10 | 0.890 | 0.340 | 3.250 | 0.370 | -0.095 | 0.450 |
| H11 | -2.863 | 2.273 | -0.653 | -0.175 | -2.670 | 0.731 |
| H12 | -3.626 | 0.813 | -1.453 | 1.334 | 0.162 | 2.260 |
| H13 | -3.728 | 1.063 | 0.297 | -2.329 | -0.645 | 3.405 |
| H14 | -2.021 | -0.737 | -0.209 | 0.867 | 0.045 | 0.129 |
| H15 | -1.167 | 0.634 | 0.596 | 0.391 | -0.099 | 0.296 |
| H16 | -0.981 | 0.050 | -2.243 | -5.300 | -6.396 | -13.035 |
| H17 | -0.428 | 1.427 | -1.522 | 0.834 | 2.371 | -0.755 |
| H18 | 3.058 | 0.616 | 0.478 | -0.436 | -1.082 | 1.037 |
| H19 | 2.953 | -0.991 | -0.500 | -1.676 | 1.968 | 2.514 |
| H20 | 1.610 | -1.934 | 1.104 | -2.487 | -3.549 | -0.770 |
| H21 | 3.017 | -1.382 | 1.893 | -1.266 | -0.041 | -0.989 |

**Fc1ccc(NC(=S)Nc2ccco2)cc1**

Energy above the relaxed shape: 1.453 eV

| atom | x (Å) | y (Å) | z (Å) | Fx (eV/Å) | Fy (eV/Å) | Fz (eV/Å) |
| --- | --- | --- | --- | --- | --- | --- |
| F1 | 2.893 | -4.686 | -0.040 | 0.203 | 0.292 | -0.415 |
| C2 | 2.106 | -3.586 | -0.055 | -0.596 | -2.078 | 1.889 |
| C3 | 1.045 | -3.618 | 0.824 | -2.520 | 1.446 | -0.106 |
| C4 | 0.112 | -2.506 | 0.835 | 1.493 | 0.640 | -0.886 |
| C5 | 0.377 | -1.368 | -0.015 | 4.444 | -5.327 | 0.509 |
| N6 | -0.343 | -0.253 | 0.014 | -1.871 | 1.888 | -0.171 |
| C7 | -1.694 | -0.226 | -0.129 | -0.841 | 3.075 | 0.133 |
| S8 | -2.737 | -1.467 | -0.267 | -0.177 | -0.559 | -0.105 |
| N9 | -2.233 | 1.112 | -0.132 | 3.369 | 0.103 | 0.661 |
| C10 | -1.469 | 2.345 | -0.009 | -4.425 | -3.698 | -3.980 |
| C11 | -0.579 | 2.794 | 0.792 | 4.047 | 0.185 | 4.895 |
| C12 | -0.223 | 4.094 | 0.340 | 1.781 | 0.543 | 1.071 |
| C13 | -0.928 | 4.304 | -0.759 | -1.222 | 0.884 | -1.498 |
| O14 | -1.699 | 3.228 | -1.051 | -0.333 | -0.597 | 0.871 |
| C15 | 1.641 | -1.431 | -0.808 | -5.044 | -0.212 | 2.974 |
| C16 | 2.401 | -2.525 | -0.839 | 3.061 | -0.566 | -1.541 |
| H17 | 0.740 | -4.492 | 1.412 | 0.701 | 0.317 | -0.272 |
| H18 | -0.735 | -2.460 | 1.533 | 0.469 | -0.273 | -0.519 |
| H19 | 0.191 | 0.592 | -0.022 | -0.274 | 0.609 | -0.140 |
| H20 | -3.195 | 1.189 | -0.321 | -0.996 | -0.073 | -0.216 |
| H21 | -0.100 | 2.303 | 1.710 | -1.160 | 0.705 | -1.587 |
| H22 | 0.552 | 4.715 | 0.786 | -0.511 | -0.043 | -0.189 |
| H23 | -1.169 | 5.149 | -1.382 | 0.526 | 0.061 | 0.024 |
| H24 | 1.792 | -0.625 | -1.387 | 0.912 | 2.662 | -2.058 |
| H25 | 3.326 | -2.562 | -1.472 | -1.041 | 0.013 | 0.656 |